Effects of one substituent (computed, gas phase, 298.15 K, ±2 kJ/mol)

Bond dissociation enthalpy

substituent: molecule, product, bond dissociation enthalpy (kJ/mol)
tert-butyl: COc1cncc(C(C)(C)C)c1, COc1[c]ncc(C(C)(C)C)c1 + [H], 441
methyl: COc1cncc(C)c1, COc1[c]ncc(C)c1 + [H], 442
phenyl: COc1cncc(-c2ccccc2)c1, COc1[c]ncc(-c2ccccc2)c1 + [H], 443
vinyl: C=Cc1cncc(OC)c1, C=Cc1cn[c]c(OC)c1 + [H], 443
benzyl: COc1cncc(Cc2ccccc2)c1, COc1[c]ncc(Cc2ccccc2)c1 + [H], 444
bromo: COc1cncc(Br)c1, COc1[c]ncc(Br)c1 + [H], 445
methoxycarbonyl: COC(=O)c1cncc(OC)c1, COC(=O)c1cn[c]c(OC)c1 + [H], 445
trifluoromethyl: COc1cncc(C(F)(F)F)c1, COc1[c]ncc(C(F)(F)F)c1 + [H], 446
dimethylamino: COc1cncc(N(C)C)c1, COc1[c]ncc(N(C)C)c1 + [H], 446
amino: COc1cncc(N)c1, COc1[c]ncc(N)c1 + [H], 446
methylsulfonyl: COc1cncc(S(C)(=O)=O)c1, COc1[c]ncc(S(C)(=O)=O)c1 + [H], 446
acetoxy: COc1cncc(OC(C)=O)c1, COc1[c]ncc(OC(C)=O)c1 + [H], 447

substituent: molecule, product, bond dissociation enthalpy (kJ/mol)
ethynyl: C#CCN(C)C(=O)CBr, C#C[CH]N(C)C(=O)CBr + [H], 342
vinyl: C=CCN(C)C(=O)CBr, C=C[CH]N(C)C(=O)CBr + [H], 352
methoxycarbonyl: COC(=O)CN(C)C(=O)CBr, COC(=O)[CH]N(C)C(=O)CBr + [H], 374
carbamoyl: CN(CC(N)=O)C(=O)CBr, CN([CH]C(N)=O)C(=O)CBr + [H], 383
dimethylamino: CN(C)CN(C)C(=O)CBr, CN(C)[CH]N(C)C(=O)CBr + [H], 384
methylthio: CSCN(C)C(=O)CBr, CS[CH]N(C)C(=O)CBr + [H], 386
H: CN(C)C(=O)CBr, [CH2]N(C)C(=O)CBr + [H], 387
bromo: CN(CBr)C(=O)CBr, CN([CH]Br)C(=O)CBr + [H], 401
chloro: CN(CCl)C(=O)CBr, CN([CH]Cl)C(=O)CBr + [H], 402
benzyl: CN(CCc1ccccc1)C(=O)CBr, CN([CH]Cc1ccccc1)C(=O)CBr + [H], 402
acetoxy: CC(=O)OCN(C)C(=O)CBr, CC(=O)O[CH]N(C)C(=O)CBr + [H], 412
fluoro: CN(CF)C(=O)CBr, CN([CH]F)C(=O)CBr + [H], 416

Deprotonation enthalpy

substituent: molecule, product, deprotonation enthalpy (kJ/mol)
methylsulfonyl: C=CCNC(=O)NCS(C)(=O)=O, C=CCNC(=O)[N-]CS(C)(=O)=O, 1429
nitro: C=CCNC(=O)NC[N+](=O)[O-], C=CCNC(=O)[N-]C[N+](=O)[O-], 1434
cyano: C=CCNC(=O)NCC#N, C=CCNC(=O)[N-]CC#N, 1438
hydroxymethyl: C=CCNC(=O)NCCO, C=CCNC(=O)[N-]CCO, 1467
methylthio: C=CCNC(=O)NCSC, C=CCNC(=O)[N-]CSC, 1472
acetoxy: C=CCNC(=O)NCOC(C)=O, C=CCNC(=O)[N-]COC(C)=O, 1474
methoxy: C=CCNC(=O)NCOC, C=CCNC(=O)[N-]COC, 1486
amino: C=CCNC(=O)NCN, C=CCNC(=O)[N-]CN, 1488
benzyl: C=CCNC(=O)NCCc1ccccc1, C=CCNC(=O)[N-]CCc1ccccc1, 1489
ethyl: C=CCNC(=O)NCCC, C=CCNC(=O)[N-]CCC, 1501
dimethylamino: C=CCNC(=O)NCN(C)C, C=CCNC(=O)[N-]CN(C)C, 1501
methyl: C=CCNC(=O)NCC, C=CCNC(=O)[N-]CC, 1504